Computed bond dissociation enthalpies (isolated molecules, 298.15 K, from a machine-learned potential, ±0.5 kcal/mol)

CSc1cc(C=O)n[nH]1:

{"bond": "C-H", "radicals_formed": "CSc1[c]c(C=O)n[nH]1 + [H]", "bond_dissociation_enthalpy_kcal_per_mol": 122.1}
{"bond": "C-C", "radicals_formed": "CSc1c[c]n[nH]1 + [CH]=O", "bond_dissociation_enthalpy_kcal_per_mol": 103.1}
{"bond": "N-H", "radicals_formed": "CSC1=CC(C=O)=N[N]1 + [H]", "bond_dissociation_enthalpy_kcal_per_mol": 98.2}
{"bond": "C-H", "radicals_formed": "[CH2]Sc1cc(C=O)n[nH]1 + [H]", "bond_dissociation_enthalpy_kcal_per_mol": 95.4}
{"bond": "C-S", "radicals_formed": "C[S] + O=Cc1c[c][nH]n1", "bond_dissociation_enthalpy_kcal_per_mol": 92.7}
{"bond": "C-H", "radicals_formed": "CSc1cc([C]=O)n[nH]1 + [H]", "bond_dissociation_enthalpy_kcal_per_mol": 91.8}
{"bond": "C-S", "radicals_formed": "[CH3] + O=Cc1cc([S])[nH]n1", "bond_dissociation_enthalpy_kcal_per_mol": 64.0}

CSc1cc(CN)[nH]n1:

{"bond": "C-H", "radicals_formed": "CSc1[c]c(CN)[nH]n1 + [H]", "bond_dissociation_enthalpy_kcal_per_mol": 121.0}
{"bond": "C-C", "radicals_formed": "CSc1c[c][nH]n1 + [CH2]N", "bond_dissociation_enthalpy_kcal_per_mol": 104.3}
{"bond": "N-H", "radicals_formed": "CSc1cc(C[NH])[nH]n1 + [H]", "bond_dissociation_enthalpy_kcal_per_mol": 100.3}
{"bond": "N-H", "radicals_formed": "CSC1=N[N]C(CN)=C1 + [H]", "bond_dissociation_enthalpy_kcal_per_mol": 96.5}
{"bond": "C-H", "radicals_formed": "[CH2]Sc1cc(CN)[nH]n1 + [H]", "bond_dissociation_enthalpy_kcal_per_mol": 94.7}
{"bond": "C-S", "radicals_formed": "C[S] + NCc1c[c]n[nH]1", "bond_dissociation_enthalpy_kcal_per_mol": 91.3}
{"bond": "C-H", "radicals_formed": "CSc1cc([CH]N)[nH]n1 + [H]", "bond_dissociation_enthalpy_kcal_per_mol": 83.7}
{"bond": "C-N", "radicals_formed": "[CH2]c1cc(SC)n[nH]1 + [NH2]", "bond_dissociation_enthalpy_kcal_per_mol": 74.7}
{"bond": "C-S", "radicals_formed": "[CH3] + NCc1cc([S])n[nH]1", "bond_dissociation_enthalpy_kcal_per_mol": 67.7}

CSc1cc(Cl)[nH]n1:

{"bond": "C-H", "radicals_formed": "CSc1[c]c(Cl)[nH]n1 + [H]", "bond_dissociation_enthalpy_kcal_per_mol": 122.3}
{"bond": "C-Cl", "radicals_formed": "CSc1c[c][nH]n1 + [Cl]", "bond_dissociation_enthalpy_kcal_per_mol": 100.4}
{"bond": "C-H", "radicals_formed": "[CH2]Sc1cc(Cl)[nH]n1 + [H]", "bond_dissociation_enthalpy_kcal_per_mol": 95.1}
{"bond": "N-H", "radicals_formed": "CSC1=N[N]C(Cl)=C1 + [H]", "bond_dissociation_enthalpy_kcal_per_mol": 94.5}
{"bond": "C-S", "radicals_formed": "C[S] + Clc1c[c]n[nH]1", "bond_dissociation_enthalpy_kcal_per_mol": 91.4}
{"bond": "C-S", "radicals_formed": "[CH3] + [S]c1cc(Cl)[nH]n1", "bond_dissociation_enthalpy_kcal_per_mol": 69.0}

CSc1cc(N(C)C)[nH]n1:

{"bond": "C-H", "radicals_formed": "CSc1[c]c(N(C)C)[nH]n1 + [H]", "bond_dissociation_enthalpy_kcal_per_mol": 120.9}
{"bond": "C-N", "radicals_formed": "CSc1c[c][nH]n1 + C[N]C", "bond_dissociation_enthalpy_kcal_per_mol": 101.5}
{"bond": "C-H", "radicals_formed": "[CH2]Sc1cc(N(C)C)[nH]n1 + [H]", "bond_dissociation_enthalpy_kcal_per_mol": 94.7}
{"bond": "C-H", "radicals_formed": "[CH2]N(C)c1cc(SC)n[nH]1 + [H]", "bond_dissociation_enthalpy_kcal_per_mol": 91.3}
{"bond": "C-S", "radicals_formed": "C[S] + CN(C)c1c[c]n[nH]1", "bond_dissociation_enthalpy_kcal_per_mol": 91.1}
{"bond": "N-H", "radicals_formed": "CSC1=N[N]C(N(C)C)=C1 + [H]", "bond_dissociation_enthalpy_kcal_per_mol": 84.4}
{"bond": "C-S", "radicals_formed": "[CH3] + CN(C)c1cc([S])n[nH]1", "bond_dissociation_enthalpy_kcal_per_mol": 67.6}
{"bond": "C-N", "radicals_formed": "C[N]c1cc(SC)n[nH]1 + [CH3]", "bond_dissociation_enthalpy_kcal_per_mol": 65.6}